Reaction enthalpies from bond strengths (computed, isolated molecules, 298.15 K, bond dissociation enthalpies in kcal/mol, from a machine-learned potential, ±0.5 kcal/mol):

NCC1CC(C=O)C(=O)O1 + hydrogen fluoride (F) → O=CC1CC(F)OC1=O + methylamine (CN); broken C-C in NCC1CC(C=O)C(=O)O1 84.4, F-H in hydrogen fluoride (F) 136.3; formed C-F in O=CC1CC(F)OC1=O 117.8, C-H in methylamine (CN) 92.7; ΔH 220.7 - 210.5 = 10.2 kcal/mol